## Calculated tautomeric equilibria (gas phase, 298.15 K, from a machine-learned potential, ±1 kJ/mol)

tautomer A,tautomer B,ΔH (A to B) (kJ/mol),ΔG (A to B) (kJ/mol),B at equilibrium (%)
C#CCC=N,C#CC=CN,-20.0,-20.0,>99